Computed vibrations of NCCC(=O)C[C@H](O)OC(F)(F)F, C6H10F3NO3 (isolated molecules, harmonic)

Harmonic vibrations (cm^-1): 24, 24, 45, 82, 111, 124, 174, 198, 235, 274, 328, 344, 374, 438, 439, 488, 526, 558, 609, 647, 675, 691, 730, 802, 834, 871, 887, 946, 964, 984, 1012, 1042, 1098, 1123, 1158, 1211, 1220, 1222, 1265, 1271, 1289, 1314, 1339, 1370, 1406, 1416, 1428, 1457, 1473, 1506, 1529, 1663, 1760, 3012, 3047, 3063, 3076, 3111, 3118, 3120, 3506, 3594, 3658
Zero-point energy: 4.792 eV
Entropy at 298.15 K (vibrations below 60 cm^-1 counted as 60): 482.9 J/(mol K)
Rotational constants (GHz): 1.786, 0.359, 0.349